**Reaction thermochemistry (calculated, isolated molecules, 298.15 K, ±0.03 eV)**

reaction: reaction enthalpy (eV) | ΔG (eV)
CCCNS(=O)(=O)C(S)Cl + Cl → CCCNS(=O)(=O)CS + ClCl: 0.964 | 0.936
CC + CCNS(=O)(=O)CS → CCCNS(=O)(=O)CS + C: -0.120 | -0.083
CC(Cl)CNS(=O)(=O)CS + Cl → CCCNS(=O)(=O)CS + ClCl: 1.391 | 1.340
CC(Cl)CNS(=O)(=O)CS(C)(=O)=O + Cl → CCCNS(=O)(=O)CS(C)(=O)=O + ClCl: 1.331 | 1.272
CCC + CNS(=O)(=O)CS(C)(=O)=O → CCCNS(=O)(=O)CS(C)(=O)=O + C: -0.211 | -0.123
CCC(Cl)NS(=O)(=O)CS(C)(=O)=O + Cl → CCCNS(=O)(=O)CS(C)(=O)=O + ClCl: 1.264 | 1.219